Enthalpies of isomers, computed (isolated molecules, 298.15 K)

C10H12S (±0.5 kcal/mol)

| isomer | relative enthalpy (kcal/mol) |
| --- | --- |
| C/C(S)=C/c1ccc(C)cc1 | 0.0 |
| CCC=C=CCc1cccs1 | 36.0 |

C10H20 (±0.2 kcal/mol)

| isomer | relative enthalpy (kcal/mol) |
| --- | --- |
| C[C@@H]1CC[C@H](C(C)(C)C)C1 | 0.0 |
| C[C@@H]1CC[C@@H](C(C)(C)C)C1 | 0.4 |

C10H9NOS (±0.6 kcal/mol)

| isomer | relative enthalpy (kcal/mol) |
| --- | --- |
| CSc1coc(-c2ccccc2)n1 | 0.0 |
| COc1csc(-c2ccccc2)n1 | 0.0 |

C7H11F (±0.18 kcal/mol)

| isomer | relative enthalpy (kcal/mol) |
| --- | --- |
| F[C@@H]1C[C@@H]1C1CCC1 | 0.4 |
| F[C@@H]1C[C@H]1C1CCC1 | 0.0 |

C12H13F3N2 (±0.3 kcal/mol)

| isomer | relative enthalpy (kcal/mol) |
| --- | --- |
| FC(F)(F)c1nnccc1/C=C/C1CCCC1 | 0.0 |
| FC(F)(F)c1nnccc1/C=C\C1CCCC1 | 1.7 |

C19H26ClNOS (±0.3 kcal/mol)

| isomer | relative enthalpy (kcal/mol) |
| --- | --- |
| CC(=O)N(C[C@@H]1CCc2ccccc2C1)[C@@H]1C[C@@H](Cl)CC[C@@H]1S | 4.9 |
| CC(=O)N(C[C@@H]1CCc2ccccc2C1)[C@@H]1C[C@H](Cl)CC[C@@H]1S | 4.1 |
| CC(=O)N(C[C@@H]1CCc2ccccc2C1)[C@@H]1C[C@@H](Cl)CC[C@H]1S | 0.0 |
| CC(=O)N(C[C@@H]1CCc2ccccc2C1)[C@@H]1C[C@H](Cl)CC[C@H]1S | 1.5 |